## Calculated deprotonation enthalpies (gas phase, 298.15 K, machine-learned potential, ±0.5 kcal/mol)

### CC(=O)OCN=CCC(F)(F)F

ion formed: atom; deprotonation enthalpy (kcal/mol)
[CH2-]C(=O)OCN=CCC(F)(F)F: C; 360.6

### CC(=O)OCN=CCC(N)=O

CC(=O)OCN=C[CH-]C(N)=O: C; 342.3
[CH2-]C(=O)OCN=CCC(N)=O: C; 352.8
CC(=O)OCN=CCC([NH-])=O: N; 355.5

### CC(=O)OCN=CCO

[CH2-]C(=O)OCN=CCO: C; 364.0
CC(=O)OCN=CC[O-]: O; 366.2

### CC(=O)OCN=CCS

CC(=O)OCN=CC[S-]: S; 345.3
[CH2-]C(=O)OCN=CCS: C; 363.8

### CC(=O)OCN=CCS(C)(=O)=O

CC(=O)OCN=C[CH-]S(C)(=O)=O: C; 341.1
[CH2-]C(=O)OCN=CCS(C)(=O)=O: C; 356.2
[CH2-]S(=O)(=O)CC=NCOC(C)=O: C; 362.6

### CC(=O)OCN=CC[N+](=O)[O-]

CC(=O)OCN=C[CH-][N+](=O)[O-]: C; 330.4
[CH2-]C(=O)OCN=CC[N+](=O)[O-]: C; 360.8

### CC(=O)OCN=CCc1ccccc1

[CH2-]C(=O)OCN=CCc1ccccc1: C; 365.6

### CC(C)(C)CC=NCC#N

CC(C)(C)CC=N[CH-]C#N: C; 354.6

### CC(C)(C)CC=NCC(=O)O

CC(C)(C)CC=NCC(=O)[O-]: O; 338.7
CC(C)(C)CC=N[CH-]C(=O)O: C; 350.8